**Geometry and vibrations of C[S@](=O)/C=C/[C@H]1C[C@H]1[SiH3], C6H12OSSi, calculated (isolated molecules, Å, at the energy minimum)**

Frequencies (harmonic, cm-1): 39, 56, 100, 113, 142, 197, 230, 232, 282, 299, 362, 384, 458, 520, 577, 672, 692, 723, 748, 804, 847, 878, 918, 943, 951, 962, 966, 975, 987, 998, 1052, 1078, 1116, 1126, 1163, 1212, 1242, 1311, 1324, 1329, 1398, 1454, 1471, 1496, 1678, 2250, 2253, 2258, 3042, 3137, 3141, 3143, 3149, 3159, 3166, 3171, 3230
Zero-point energy: 4.439 eV
Entropy at 298.15 K (vibrations below 60 cm^-1 counted as 60): 444.4 J/(mol K)
Rotational constants (GHz): 2.356, 0.525, 0.464

21
C[S@](=O)/C=C/[C@H]1C[C@H]1[SiH3] C6H12OSSi
C -2.260 -0.414 3.080
S -1.202 -1.513 2.126
O 0.178 -1.311 2.626
C -1.339 -0.631 0.594
C -0.245 -0.091 0.058
C -0.215 0.614 -1.231
C 0.739 1.760 -1.420
C 0.990 0.469 -2.157
Si 2.454 -0.599 -1.756
H -3.257 -0.402 2.644
H -2.298 -0.810 4.091
H -1.813 0.578 3.071
H -2.313 -0.636 0.120
H 0.678 -0.174 0.625
H -1.170 0.700 -1.732
H 0.391 2.612 -1.985
H 1.387 1.998 -0.588
H 0.718 0.493 -3.206
H 2.119 -2.031 -1.884
H 2.910 -0.327 -0.379
H 3.549 -0.284 -2.695